## Heats of reaction, calculated (isolated molecules, 298.15 K, machine-learned potential, ±3 kJ/mol)

| reaction | type | reaction enthalpy (kJ/mol) | ΔG (kJ/mol) |
| --- | --- | --- | --- |
| NCC1CN(c2ccccc2)CCO1 + ClCl ⇌ NCC1CN(c2ccccc2Cl)CCO1 + Cl | chlorination of the aromatic ring | -119.3 | -115.9 |
| NCC1CN(c2ccccc2)CCO1 + ClCl ⇌ NCC1OCCN(c2ccccc2)C1Cl + Cl | chlorination of a saturated carbon | -140.4 | -136.6 |
| NCC1CN(c2ccccc2)CCO1 + O[N+](=O)[O-] ⇌ NCC1CN(c2cccc([N+](=O)[O-])c2)CCO1 + O | nitration of the aromatic ring with nitric acid | -131.1 | -124.5 |
| NCC1CN(c2ccccc2)CCO1 + ClCl ⇌ NC(Cl)C1CN(c2ccccc2)CCO1 + Cl | chlorination of a saturated carbon | -138.2 | -132.8 |
| NCC1CN(c2ccccc2)CCO1 + O[N+](=O)[O-] ⇌ NCC1CN(c2ccccc2[N+](=O)[O-])CCO1 + O | nitration of the aromatic ring with nitric acid | -108.5 | -101.8 |
| NCC1CN(c2ccccc2)CCO1 + C ⇌ CC1CN(c2ccccc2)CCO1 + CN | exchange of groups with methane | 19.5 | 10.7 |
| NCC1CN(c2ccccc2)CCO1 + ClCl ⇌ NCC1CN(c2ccc(Cl)cc2)CCO1 + Cl | chlorination of the aromatic ring | -122.6 | -120.3 |
| COP(=O)(OC)OCC(=O)OCC(C)=O + NO ⇌ COP(=O)(OC)OCC(=O)OCC(C)=NO + O | oxime formation | -51.1 | -42.9 |
| COP(=O)(OC)OCC(=O)OCC(C)=O + C ⇌ CC=O + CCOC(=O)COP(=O)(OC)OC | exchange of groups with methane | 26.2 | 15.3 |
| COP(=O)(OC)OCC(=O)OCC(C)=O + C ⇌ CC + COP(=O)(OC)OCC(=O)OCC=O | exchange of groups with methane | 42.9 | 38.2 |
| COP(=O)(OC)OCC(=O)OCC(C)=O + ClCl ⇌ COP(=O)(OCCl)OCC(=O)OCC(C)=O + Cl | chlorination of a saturated carbon | -122.8 | -118.4 |
| COP(=O)(OC)OCC(=O)OCC(C)=O + O ⇌ CO + COP(=O)(O)OCC(=O)OCC(C)=O | hydrolysis of the phosphate | -3.6 | -6.8 |
| COP(=O)(OC)OCC(=O)OCC(C)=O + ClCl ⇌ COP(=O)(OC)OC(Cl)C(=O)OCC(C)=O + Cl | chlorination of a saturated carbon | -106.2 | -102.9 |
| COP(=O)(OC)OCC(=O)OCC(C)=O + O ⇌ CC(=O)CO + COP(=O)(OC)OCC(=O)O | hydrolysis of the C(=O)-O bond | -0.6 | -8.6 |
| COP(=O)(OC)OCC(=O)OCC(C)=O + [H][H] ⇌ COP(=O)(OC)OCC(=O)OCC(C)O | hydrogenation of the C=O bond | -86.2 | -44.6 |
| C[SiH2]C(F)(F)F + ClCl ⇌ FC(F)(F)[SiH2]CCl + Cl | chlorination of a saturated carbon | -93.4 | -92.3 |
| CP(C)(=O)CC1CO1 + C ⇌ CC1CO1 + CP(C)(C)=O | exchange of groups with methane | 7.0 | 0.9 |
| CP(C)(=O)CC1CO1 + O ⇌ CP(C)(=O)CC(O)CO | opening of the epoxide with water | -111.6 | -63.8 |
| CP(C)(=O)CC1CO1 + ClCl ⇌ CP(=O)(CCl)CC1CO1 + Cl | chlorination of a saturated carbon | -105.2 | -101.9 |
| CP(C)(=O)CC1CO1 + ClCl ⇌ CP(C)(=O)CC1OC1Cl + Cl | chlorination of a saturated carbon | -129.4 | -126.6 |
| FC(F)(F)CN=CCCl + C ⇌ CC(F)(F)F + CN=CCCl | exchange of groups with methane | -1.2 | -7.6 |
| FC(F)(F)CN=CCCl + [H][H] ⇌ FC(F)(F)CNCCCl | hydrogenation of the C=N bond | -99.1 | -60.3 |
| FC(F)(F)CN=CCCl + C ⇌ CCN=CCCl + FC(F)F | exchange of groups with methane | 26.3 | 18.8 |
| FC(F)(F)CN=CCCl + ClCl ⇌ FC(F)(F)C(Cl)N=CCCl + Cl | chlorination of a saturated carbon | -102.7 | -99.7 |
| FC(F)(F)CN=CCCl + ClCl ⇌ FC(F)(F)CN=CC(Cl)Cl + Cl | chlorination of a saturated carbon | -107.4 | -104.0 |
| FC(F)(F)CN=CCCl + O ⇌ OCC=NCC(F)(F)F + Cl | exchange of chlorine for hydroxyl | 11.3 | 14.5 |
| OCc1ncc(Br)nn1 ⇌ O=Cc1ncc(Br)nn1 + [H][H] | loss of hydrogen from the alcohol | 95.5 | 59.5 |
| OCc1ncc(Br)nn1 + ClCl ⇌ OC(Cl)c1ncc(Br)nn1 + Cl | chlorination of a saturated carbon | -130.2 | -126.4 |
| OCc1ncc(Br)nn1 + ClCl ⇌ OCc1nnc(Br)c(Cl)n1 + Cl | chlorination of the aromatic ring | -118.6 | -116.4 |
| OCc1ncc(Br)nn1 + O[N+](=O)[O-] ⇌ O=[N+]([O-])c1nc(CO)nnc1Br + O | nitration of the aromatic ring with nitric acid | -81.7 | -77.6 |
| OCc1ncc(Br)nn1 + C ⇌ CO + Cc1ncc(Br)nn1 | exchange of groups with methane | 19.5 | 9.6 |
| OCc1ncc(Br)nn1 + Cl ⇌ OCc1ncc(Cl)nn1 + Br | exchange of bromine for chlorine | 3.1 | 3.0 |
| CSCC(C)CC(=O)O + OO ⇌ CC(CC(=O)O)CS(C)=O + O | oxidation of the sulfur atom with hydrogen peroxide | -225.6 | -215.8 |
| CSCC(C)CC(=O)O + C ⇌ CCCC(=O)O + CCSC | exchange of groups with methane | 21.6 | 7.7 |
| CSCC(C)CC(=O)O + CN ⇌ CNC(=O)CC(C)CSC + O | condensation of the acid with methylamine | -27.0 | -26.1 |
| CSCC(C)CC(=O)O + CO ⇌ COC(=O)CC(C)CSC + O | esterification with methanol | -19.4 | -17.4 |
| CSCC(C)CC(=O)O + C ⇌ CCC(=O)O + CCCSC | exchange of groups with methane | 20.8 | 5.0 |
| CSCC(C)CC(=O)O ⇌ CSCC(C)C + O=C=O | loss of carbon dioxide | -24.5 | -72.6 |
| CSCC(C)CC(=O)O + ClCl ⇌ CSCC(C)(Cl)CC(=O)O + Cl | chlorination of a saturated carbon | -127.8 | -125.6 |
| CSCC(C)CC(=O)O + ClCl ⇌ CSCC(CCl)CC(=O)O + Cl | chlorination of a saturated carbon | -120.2 | -121.0 |
| C=CC(C=O)c1ccc(OC)cc1 + C=CC=C ⇌ COc1ccc(C(C=O)C2CC=CCC2)cc1 | Diels-Alder reaction with 1,3-butadiene | -170.9 | -106.9 |
| C=CC(C=O)c1ccc(OC)cc1 + CO ⇌ C=CC(c1ccc(OC)cc1)C(O)OC | addition of methanol to the carbonyl group | -52.9 | 3.6 |
| C=CC(C=O)c1ccc(OC)cc1 + CN ⇌ C=CC(C=NC)c1ccc(OC)cc1 + O | imine formation with methylamine | -20.6 | -14.3 |
| C=CC(C=O)c1ccc(OC)cc1 + ClCl ⇌ C=CC(C=O)c1ccc(OCCl)cc1 + Cl | chlorination of a saturated carbon | -125.1 | -121.7 |
| C=CC(C=O)c1ccc(OC)cc1 + OO ⇌ C=CC(C(=O)O)c1ccc(OC)cc1 + O | oxidation of the C(=O)-H group with hydrogen peroxide | -366.7 | -360.5 |
| C=CC(C=O)c1ccc(OC)cc1 + O ⇌ C=CC(c1ccc(OC)cc1)C(O)O | hydration of the carbonyl group | -34.1 | 15.6 |
| C=CC(C=O)c1ccc(OC)cc1 + C#N ⇌ C=CC(c1ccc(OC)cc1)C(O)C#N | addition of hydrogen cyanide to the carbonyl group | -62.7 | -14.4 |
| C=CC(C=O)c1ccc(OC)cc1 + O ⇌ COc1ccc(C(C=O)CCO)cc1 | addition of water to the C=C bond | -44.7 | 2.3 |
| C#CCCOC(C)=O + ClCl ⇌ C#CCC(Cl)OC(C)=O + Cl | chlorination of a saturated carbon | -125.5 | -122.5 |
| C#CCCOC(C)=O + ClCl ⇌ C#CCCOC(=O)CCl + Cl | chlorination of a saturated carbon | -95.4 | -91.5 |
| C#CCCOC(C)=O + [H][H] ⇌ C=CCCOC(C)=O | hydrogenation of the C#C bond to C=C | -168.8 | -130.8 |
| C#CCCOC(C)=O + C ⇌ C#CCC + COC(C)=O | exchange of groups with methane | 19.5 | 10.6 |
| C#CCCOC(C)=O + C ⇌ C#C + CCCOC(C)=O | exchange of groups with methane | 26.6 | 26.2 |
| C#CCCOC(C)=O + O ⇌ C#CCCO + CC(=O)O | hydrolysis of the C(=O)-O bond | 12.0 | 7.5 |
| COc1cccc2ccc(C(C)(C)C)cc12 + O[N+](=O)[O-] ⇌ COc1cccc2ccc(C(C)(C)C)c([N+](=O)[O-])c12 + O | nitration of the aromatic ring with nitric acid | -79.1 | -70.5 |
| COc1cccc2ccc(C(C)(C)C)cc12 + ClCl ⇌ COc1cc(Cl)cc2ccc(C(C)(C)C)cc12 + Cl | chlorination of the aromatic ring | -124.8 | -122.2 |
| COc1cccc2ccc(C(C)(C)C)cc12 + C ⇌ CC + COc1cccc2ccc(C(C)C)cc12 | exchange of groups with methane | 16.7 | 9.7 |
| COc1cccc2ccc(C(C)(C)C)cc12 + ClCl ⇌ COc1cccc2c(Cl)cc(C(C)(C)C)cc12 + Cl | chlorination of the aromatic ring | -124.0 | -121.7 |
| COc1cccc2ccc(C(C)(C)C)cc12 + O[N+](=O)[O-] ⇌ COc1ccc([N+](=O)[O-])c2ccc(C(C)(C)C)cc12 + O | nitration of the aromatic ring with nitric acid | -118.6 | -112.3 |
| COc1cccc2ccc(C(C)(C)C)cc12 + ClCl ⇌ COc1cccc2ccc(C(C)(C)CCl)cc12 + Cl | chlorination of a saturated carbon | -119.8 | -116.7 |
| COc1cccc2ccc(C(C)(C)C)cc12 + ClCl ⇌ CC(C)(C)c1ccc2cccc(OCCl)c2c1 + Cl | chlorination of a saturated carbon | -115.8 | -113.2 |
| CSCSCN + ClCl ⇌ CSC(Cl)SCN + Cl | chlorination of a saturated carbon | -110.3 | -108.3 |
| CSCSCN + OO ⇌ CS(=O)CSCN + O | oxidation of the sulfur atom with hydrogen peroxide | -226.6 | -218.3 |
| CSCSCN + OO ⇌ CSCS(=O)CN + O | oxidation of the sulfur atom with hydrogen peroxide | -213.4 | -207.0 |
| CSCSCN + ClCl ⇌ NCSCSCCl + Cl | chlorination of a saturated carbon | -115.5 | -112.4 |